Conformers, calculated (gas phase, atoms numbered as in the SMILES, hydrogens last, ±0.1 kcal/mol):

C=C[C@@H]1C[C@@H]2N(CO)[C@H](C=C)[C@H](S(N)(=O)=O)[C@]2(N(C)C)CCO1:

{"conformer": "1", "shape": "C1-C2-C3-C4 121°; C5-N6-C7-O8 62°; N6-C7-O8-H33 55°; N6-C9-C10-C11 112°; C9-C12-S13-N14 53°", "relative_energy_kcal_per_mol": 0.00}
{"conformer": "2", "shape": "C1-C2-C3-C4 120°; C5-N6-C7-O8 68°; N6-C7-O8-H33 93°; N6-C9-C10-C11 -20°; C9-C12-S13-N14 62°", "relative_energy_kcal_per_mol": 0.08}
{"conformer": "3", "shape": "C1-C2-C3-C4 -2°; C5-N6-C7-O8 71°; N6-C7-O8-H33 -78°; N6-C9-C10-C11 -17°; C9-C12-S13-N14 63°", "relative_energy_kcal_per_mol": 1.96}
{"conformer": "4", "shape": "C1-C2-C3-C4 121°; C5-N6-C7-O8 -172°; N6-C7-O8-H33 49°; N6-C9-C10-C11 113°; C9-C12-S13-N14 45°", "relative_energy_kcal_per_mol": 2.25}
{"conformer": "5", "shape": "C1-C2-C3-C4 -111°; C5-N6-C7-O8 -76°; N6-C7-O8-H33 -56°; N6-C9-C10-C11 -19°; C9-C12-S13-N14 61°", "relative_energy_kcal_per_mol": 2.33}

C=C[C@@H]1C[C@@H]2NC[C@@H]2C[C@@]1(N)S(=O)(=O)c1cn[nH]c1:

{"conformer": "1", "shape": "C1-C2-C3-C4 -127°; C9-C10-N11-H33 -55°; C9-C10-S12-O13 60°; C10-S12-C15-C16 105°", "relative_energy_kcal_per_mol": 0.00}
{"conformer": "2", "shape": "C1-C2-C3-C4 -128°; C9-C10-N11-H33 170°; C9-C10-S12-O13 57°; C10-S12-C15-C16 90°", "relative_energy_kcal_per_mol": 0.93}
{"conformer": "3", "shape": "C1-C2-C3-C4 12°; C9-C10-N11-H33 -168°; C9-C10-S12-O13 -171°; C10-S12-C15-C16 -70°", "relative_energy_kcal_per_mol": 1.20}
{"conformer": "4", "shape": "C1-C2-C3-C4 25°; C9-C10-N11-H33 60°; C9-C10-S12-O13 63°; C10-S12-C15-C16 76°", "relative_energy_kcal_per_mol": 1.24}
{"conformer": "5", "shape": "C1-C2-C3-C4 -127°; C9-C10-N11-H33 55°; C9-C10-S12-O13 -59°; C10-S12-C15-C16 -92°", "relative_energy_kcal_per_mol": 1.70}

C=C[C@@H]1C[C@@H]2NC[C@@H]2C[C@]1(N)S(=O)(=O)c1cn[nH]c1:

{"conformer": "1", "shape": "C1-C2-C3-C4 -111°; C9-C10-N11-H33 179°; C9-C10-S12-O13 66°; C10-S12-C15-C16 81°", "relative_energy_kcal_per_mol": 0.00}
{"conformer": "2", "shape": "C1-C2-C3-C4 -98°; C9-C10-N11-H33 -63°; C9-C10-S12-O13 -59°; C10-S12-C15-C16 91°", "relative_energy_kcal_per_mol": 1.17}
{"conformer": "3", "shape": "C1-C2-C3-C4 -116°; C9-C10-N11-H33 -176°; C9-C10-S12-O13 -178°; C10-S12-C15-C16 -89°", "relative_energy_kcal_per_mol": 1.89}
{"conformer": "4", "shape": "C1-C2-C3-C4 -120°; C9-C10-N11-H33 -58°; C9-C10-S12-O13 -65°; C10-S12-C15-C16 85°", "relative_energy_kcal_per_mol": 2.65}
{"conformer": "5", "shape": "C1-C2-C3-C4 -1°; C9-C10-N11-H33 -59°; C9-C10-S12-O13 45°; C10-S12-C15-C16 81°", "relative_energy_kcal_per_mol": 3.10}

C=C[C@@H]1C[C@@H]2NC[C@H]2C[C@@]1(N)S(=O)(=O)c1cn[nH]c1:

{"conformer": "1", "shape": "C1-C2-C3-C4 20°; C9-C10-N11-H33 178°; C9-C10-S12-O13 -166°; C10-S12-C15-C16 -85°; C2 on C3 equatorial; N6 on C5 equatorial; C7 on C8 equatorial; N11 on C10 axial; S12 on C10 equatorial", "relative_energy_kcal_per_mol": 0.00}
{"conformer": "2", "shape": "C1-C2-C3-C4 -96°; C9-C10-N11-H33 168°; C9-C10-S12-O13 -170°; C10-S12-C15-C16 -82°; C2 on C3 equatorial; N6 on C5 equatorial; C7 on C8 equatorial; N11 on C10 axial; S12 on C10 equatorial", "relative_energy_kcal_per_mol": 0.03}
{"conformer": "3", "shape": "C1-C2-C3-C4 -103°; C9-C10-N11-H33 174°; C9-C10-S12-O13 -54°; C10-S12-C15-C16 76°; C2 on C3 equatorial; N6 on C5 equatorial; C7 on C8 equatorial; N11 on C10 axial; S12 on C10 equatorial", "relative_energy_kcal_per_mol": 0.70}
{"conformer": "4", "shape": "C1-C2-C3-C4 -111°; C9-C10-N11-H33 167°; C9-C10-S12-O13 67°; C10-S12-C15-C16 -85°; C2 on C3 equatorial; N6 on C5 equatorial; C7 on C8 equatorial; N11 on C10 axial; S12 on C10 equatorial", "relative_energy_kcal_per_mol": 0.79}
{"conformer": "5", "shape": "C1-C2-C3-C4 19°; C9-C10-N11-H33 -50°; C9-C10-S12-O13 -163°; C10-S12-C15-C16 -73°; C2 on C3 equatorial; N6 on C5 equatorial; C7 on C8 equatorial; N11 on C10 axial; S12 on C10 equatorial", "relative_energy_kcal_per_mol": 1.26}

C=C[C@@H]1C[C@@H]2NCCC[C@@H]2C[C@H]1Oc1ccc2ccccc2c1:

{"conformer": "1", "shape": "C1-C2-C3-C4 136°; C11-C12-O13-C14 -161°; C12-O13-C14-C15 -177°; C2 on C3 axial; N6 on C5 axial; C9 on C10 equatorial; O13 on C12 axial; C4 on C5 equatorial; C11 on C10 axial", "relative_energy_kcal_per_mol": 0.00}
{"conformer": "2", "shape": "C1-C2-C3-C4 -15°; C11-C12-O13-C14 -169°; C12-O13-C14-C15 15°; C2 on C3 axial; N6 on C5 axial; C9 on C10 equatorial; O13 on C12 axial; C4 on C5 equatorial; C11 on C10 axial", "relative_energy_kcal_per_mol": 2.24}
{"conformer": "3", "shape": "C1-C2-C3-C4 -103°; C11-C12-O13-C14 -62°; C12-O13-C14-C15 -26°; C2 on C3 axial; N6 on C5 axial; C9 on C10 equatorial; O13 on C12 axial; C4 on C5 equatorial; C11 on C10 axial", "relative_energy_kcal_per_mol": 3.15}
{"conformer": "4", "shape": "C1-C2-C3-C4 10°; C11-C12-O13-C14 -138°; C12-O13-C14-C15 174°", "relative_energy_kcal_per_mol": 5.95}
{"conformer": "5", "shape": "C1-C2-C3-C4 133°; C11-C12-O13-C14 -80°; C12-O13-C14-C15 -177°", "relative_energy_kcal_per_mol": 6.18}

C=C[C@@H]1C[C@@H]2O[C@@H](O)CC[C@](C)(C(=O)O)[C@@H]2[C@H](C#N)N1:

{"conformer": "1", "shape": "C1-C2-C3-C4 110°; O6-C7-O8-H29 -66°; C10-C11-C13-O14 -32°; C11-C13-O15-H37 178°; C2 on C3 equatorial; O6 on C5 equatorial; C11 on C16 axial; C18 on C17 equatorial", "relative_energy_kcal_per_mol": 0.00}
{"conformer": "2", "shape": "C1-C2-C3-C4 108°; O6-C7-O8-H29 -60°; C10-C11-C13-O14 -158°; C11-C13-O15-H37 177°", "relative_energy_kcal_per_mol": 0.10}
{"conformer": "3", "shape": "C1-C2-C3-C4 -118°; O6-C7-O8-H29 -60°; C10-C11-C13-O14 10°; C11-C13-O15-H37 -177°", "relative_energy_kcal_per_mol": 0.28}
{"conformer": "4", "shape": "C1-C2-C3-C4 109°; O6-C7-O8-H29 -65°; C10-C11-C13-O14 15°; C11-C13-O15-H37 10°; C2 on C3 equatorial; O6 on C5 equatorial; C11 on C16 axial; C18 on C17 equatorial; hydrogen bond O15-H···N20 1.82 Å", "relative_energy_kcal_per_mol": 0.87}
{"conformer": "5", "shape": "C1-C2-C3-C4 -121°; O6-C7-O8-H29 -61°; C10-C11-C13-O14 14°; C11-C13-O15-H37 15°; C2 on C3 equatorial; O6 on C5 equatorial; C11 on C16 axial; C18 on C17 equatorial; hydrogen bond O15-H···N20 1.73 Å", "relative_energy_kcal_per_mol": 2.22}